# Isomers of C6H13NO, calculated (gas phase, 298.15 K, machine-learned potential, ±0.4 kcal/mol)

| isomer | ΔH relative to the lowest isomer listed (kcal/mol) |
| --- | --- |
| N[C@H]1CC[C@@H](CO)C1 | 0.0 |
| C[C@H](CN)CCC=O | 6.2 |
| CC/C(COC)=N/C | 26.5 |
| C=CC[C@H](CN)OC | 27.6 |
| C=C[C@H](CN)COC | 29.5 |
| NCCCC[C@H]1CO1 | 30.6 |
| CC[C@H]1CCN(O)C1 | 35.9 |
| CO[C@H]1C[C@@H]1N(C)C | 44.5 |